Distorted molecules: calculated positions (bohr) and forces (hartree/bohr, ±0.00018); atoms in the order of the SMILES, hydrogens last

S=C(Cl)Cc1cccs1

Energy above the relaxed shape: 0.0116 hartree

atom x y z Fx Fy Fz
S1 -2.040 -6.727 0.215 -0.0016 -0.0071 -0.0051
C2 -1.286 -4.117 1.516 0.0093 -0.0051 0.0139
Cl3 1.037 -3.953 3.882 -0.0009 -0.0007 -0.0025
C4 -2.407 -1.606 1.014 -0.0102 0.0106 -0.0205
C5 -0.579 0.172 -0.230 0.0203 0.0293 0.0104
C6 0.556 2.330 0.891 0.0105 -0.0596 -0.1096
C7 2.308 3.470 -0.822 -0.0051 0.0003 -0.0064
C8 2.445 2.269 -3.144 0.0022 0.0097 0.0176
S9 0.532 -0.296 -3.309 -0.0094 -0.0026 0.0186
H10 -4.038 -1.882 -0.220 0.0007 -0.0013 0.0014
H11 -3.095 -0.776 2.748 0.0013 0.0028 0.0068
H12 0.091 2.934 2.595 -0.0172 0.0266 0.0759
H13 3.340 5.193 -0.411 -0.0004 -0.0041 -0.0005
H14 3.591 2.770 -4.746 0.0007 0.0013 -0.0002

S=C(CCl)C1CC1

Energy above the relaxed shape: 0.0667 hartree

atom x y z Fx Fy Fz
S1 -3.633 0.527 2.466 0.0412 0.0051 -0.0163
C2 -0.538 0.533 1.547 -0.0498 -0.0123 0.0753
C3 1.392 0.874 3.640 -0.0752 0.1245 -0.0202
Cl4 3.574 3.695 2.529 -0.0222 -0.0251 0.0134
C5 0.359 -0.313 -0.797 0.0750 0.0017 -0.0355
C6 -0.880 -2.312 -2.340 -0.0539 0.0575 0.0117
C7 -0.859 0.680 -3.215 -0.0800 -0.0880 0.1229
H8 0.528 1.441 5.456 0.0044 0.0025 -0.0154
H9 2.676 -0.374 3.935 0.0792 -0.0908 0.0080
H10 2.555 -0.344 -0.732 -0.0400 0.0011 -0.0097
H11 0.212 -3.490 -3.473 0.0164 -0.0196 -0.0109
H12 -2.756 -2.931 -1.525 0.0265 0.0044 -0.0160
H13 0.237 1.042 -4.582 0.0774 0.0322 -0.1026
H14 -2.671 1.535 -2.879 0.0010 0.0068 -0.0046